## Electron affinities of radicals (calculated, isolated molecules, 298.15 K, from a machine-learned potential, ±1.8 kJ/mol)

radical,anion,electron affinity (kJ/mol)
N[CH]C(=O)CO,N[CH-]C(=O)CO,139.7
CC([O])[Si](C)(C)C,CC([O-])[Si](C)(C)C,152.7
NCC(=O)[CH]O,NCC(=O)[CH-]O,156.8
[S]n1cccc1,[S-]n1cccc1,214.7
NCC(=O)C[O],NCC(=O)C[O-],233.1
[NH]C(=O)CO[N+](=O)[O-],[NH-]C(=O)CO[N+](=O)[O-],334.9